# Computed tautomeric equilibria (isolated molecules, 298.15 K, ±0.016 eV)

tautomer A: tautomer B; ΔH (A to B) (eV); ΔG (A to B) (eV)
- CN(CC=O)[N+](=O)[O-]: CN(C=CO)[N+](=O)[O-]; 0.360; 0.341
- CN(C[N+](=O)[O-])[N+](=O)[O-]: CN(C=[N+]([O-])O)[N+](=O)[O-]; 0.639; 0.620
- COC(=O)CN(C)[N+](=O)[O-]: COC(O)=CN(C)[N+](=O)[O-]; 1.031; 1.033
- CC(=O)CCN=C=N: CC(O)=CCN=C=N; 0.436; 0.456
- CC(=O)CCN=C=N: C=C(O)CCN=C=N; 0.514; 0.538
- COC(=O)CN=C=N: COC(O)=CN=C=N; 0.924; 0.953
- N=C=NCC(=O)O: N=C=NC=C(O)O; 0.857; 0.861
- N=C=NCC(N)=O: N=C=NCC(=N)O; 0.524; 0.546
- N=C=NCC(N)=O: N=C=NC=C(N)O; 0.814; 0.840
- N=C=NCC=O: N=C=NC=CO; 0.122; 0.129